# Computed bond lengths and angles of C[S@@](=O)/C=C/[C@H]1C[C@@H]1CN (isolated molecules, atoms numbered as in the SMILES, hydrogens last)

bond: length (Å)
C1-S2: 1.799
S2=O3: 1.481
S2-C4: 1.773
C4=C5: 1.332
C5-C6: 1.478
C6-C7: 1.514
C7-C8: 1.500
C8-C9: 1.500
C9-N10: 1.461
C8-C6: 1.500
C1-H11: 1.088
C1-H12: 1.089
C1-H13: 1.087
C4-H14: 1.083
C5-H15: 1.086
C6-H16: 1.084
C7-H17: 1.080
C7-H18: 1.080
C8-H19: 1.082
C9-H20: 1.091
C9-H21: 1.098
N10-H22: 1.011
N10-H23: 1.012

angle: value (degrees)
C1-S2-O3: 106.6
C1-S2-C4: 96.1
O3-S2-C4: 107.6
S2-C4-C5: 119.4
C4-C5-C6: 125.1
C5-C6-C7: 119.6
C5-C6-C8: 122.3
C7-C6-C8: 59.7
C6-C7-C8: 59.7
C7-C8-C9: 120.1
C7-C8-C6: 60.6
C9-C8-C6: 118.7
C8-C9-N10: 109.6